## Bond strengths, calculated (isolated molecules, 298.15 K, some bonds left out, from a machine-learned potential, ±2 kJ/mol)

### CC(=O)C=CBr

| bond | radicals formed | bond dissociation enthalpy (kJ/mol) |
| --- | --- | --- |
| C-C | [CH3] + O=[C]C=CBr | 354.7 |
| C-C | C[C]=O + [CH]=CBr | 393.6 |
| C-Br | [CH]=CC(C)=O + [Br] | 331.3 |
| C-H | [CH2]C(=O)C=CBr + [H] | 401.2 |
| C-H | CC(=O)[C]=CBr + [H] | 456.8 |
| C-H | CC(=O)C=[C]Br + [H] | 450.3 |

### CC(=O)C=CC(=O)OO

| bond | radicals formed | bond dissociation enthalpy (kJ/mol) |
| --- | --- | --- |
| C-C | [CH3] + O=[C]C=CC(=O)OO | 313.7 |
| C-C | C[C]=O + [CH]=CC(=O)OO | 401.2 |
| C-O | CC(=O)C=C[C]=O + [O]O | 343.8 |
| O-O | CC(=O)C=CC([O])=O + [OH] | 193.7 |
| C-H | [CH2]C(=O)C=CC(=O)OO + [H] | 399.1 |
| C-H | CC(=O)[C]=CC(=O)OO + [H] | 460.5 |
| C-H | CC(=O)C=[C]C(=O)OO + [H] | 466.7 |
| O-H | CC(=O)C=CC(=O)O[O] + [H] | 409.0 |

### CC(=O)C=CC1CCC1

| bond | radicals formed | bond dissociation enthalpy (kJ/mol) |
| --- | --- | --- |
| C-C | [CH3] + O=[C]C=CC1CCC1 | 351.4 |
| C-C | C[C]=O + [CH]=CC1CCC1 | 405.2 |
| C-C | [CH]=CC(C)=O + [CH]1CCC1 | 429.8 |
| C-H | [CH2]C(=O)C=CC1CCC1 + [H] | 402.6 |
| C-H | CC(=O)[C]=CC1CCC1 + [H] | 459.8 |
| C-H | CC(=O)C=[C]C1CCC1 + [H] | 451.8 |
| C-H | CC(=O)C=C[C]1CCC1 + [H] | 340.5 |
| C-H | CC(=O)C=CC1[CH]CC1 + [H] | 421.3 |
| C-H | CC(=O)C=CC1C[CH]C1 + [H] | 420.0 |

### CC(=O)C=CCC(C)=O

| bond | radicals formed | bond dissociation enthalpy (kJ/mol) |
| --- | --- | --- |
| C-C | [CH3] + CC(=O)CC=C[C]=O | 354.6 |
| C-C | C[C]=O + [CH]=CCC(C)=O | 404.2 |
| C-C | [CH]=CC(C)=O + [CH2]C(C)=O | 398.7 |
| C-C | [CH2]C=CC(C)=O + C[C]=O | 276.6 |
| C-C | CC(=O)C=CC[C]=O + [CH3] | 356.2 |
| C-H | [CH2]C(=O)C=CCC(C)=O + [H] | 405.3 |
| C-H | CC(=O)[C]=CCC(C)=O + [H] | 461.9 |
| C-H | CC(=O)C=[C]CC(C)=O + [H] | 452.9 |
| C-H | CC(=O)[CH]C=CC(C)=O + [H] | 338.8 |
| C-H | [CH2]C(=O)CC=CC(C)=O + [H] | 404.9 |

### CC(=O)C=CCCO

| bond | radicals formed | bond dissociation enthalpy (kJ/mol) |
| --- | --- | --- |
| C-C | [CH3] + O=[C]C=CCCO | 352.4 |
| C-C | C[C]=O + [CH]=CCCO | 402.2 |
| C-C | [CH]=CC(C)=O + [CH2]CO | 426.0 |
| C-C | [CH2]C=CC(C)=O + [CH2]O | 292.5 |
| C-O | [CH2]CC=CC(C)=O + [OH] | 397.9 |
| C-H | [CH2]C(=O)C=CCCO + [H] | 401.2 |
| C-H | CC(=O)[C]=CCCO + [H] | 454.8 |
| C-H | CC(=O)C=[C]CCO + [H] | 445.7 |
| C-H | CC(=O)C=C[CH]CO + [H] | 355.5 |
| C-H | CC(=O)C=CC[CH]O + [H] | 386.5 |
| O-H | CC(=O)C=CCC[O] + [H] | 441.4 |

### CC(=O)C=CCN

| bond | radicals formed | bond dissociation enthalpy (kJ/mol) |
| --- | --- | --- |
| C-C | [CH3] + NCC=C[C]=O | 351.8 |
| C-C | C[C]=O + [CH]=CCN | 404.8 |
| C-C | [CH]=CC(C)=O + [CH2]N | 393.4 |
| C-N | [CH2]C=CC(C)=O + [NH2] | 286.9 |
| C-H | [CH2]C(=O)C=CCN + [H] | 402.7 |
| C-H | CC(=O)[C]=CCN + [H] | 459.9 |
| C-H | CC(=O)C=[C]CN + [H] | 449.3 |
| C-H | CC(=O)C=C[CH]N + [H] | 305.2 |
| N-H | CC(=O)C=CC[NH] + [H] | 421.9 |

### CC(=O)C=CO

| bond | radicals formed | bond dissociation enthalpy (kJ/mol) |
| --- | --- | --- |
| C-C | [CH3] + O=[C]C=CO | 371.8 |
| C-C | C[C]=O + [CH]=CO | 448.9 |
| C-O | [CH]=CC(C)=O + [OH] | 499.0 |
| C-H | [CH2]C(=O)C=CO + [H] | 401.8 |
| C-H | CC(=O)[C]=CO + [H] | 485.8 |
| O-H | CC(=O)C=C[O] + [H] | 395.3 |

### CC(=O)C=CS(C)(=O)=O

| bond | radicals formed | bond dissociation enthalpy (kJ/mol) |
| --- | --- | --- |
| C-C | [CH3] + CS(=O)(=O)C=C[C]=O | 335.5 |
| C-C | C[C]=O + [CH]=CS(C)(=O)=O | 392.8 |
| C-S | [CH]=CC(C)=O + C[S](=O)=O | 327.3 |
| C-S | CC(=O)C=C[S](=O)=O + [CH3] | 303.0 |
| C-H | [CH2]C(=O)C=CS(C)(=O)=O + [H] | 405.8 |
| C-H | CC(=O)[C]=CS(C)(=O)=O + [H] | 445.6 |
| C-H | CC(=O)C=[C]S(C)(=O)=O + [H] | 465.0 |
| C-H | [CH2]S(=O)(=O)C=CC(C)=O + [H] | 436.3 |